**Bonds broken and formed (computed, gas phase, 298.15 K, bond dissociation enthalpies in kJ/mol, machine-learned potential, ±1.8 kJ/mol)**

CNCCO + hydrogen peroxide, OO → OCCNO + methanol, CO: ΔH -96.6 kJ/mol
  broken: N-C in CNCCO 341.6, O-O in hydrogen peroxide, OO 209.5
  formed: N-O in OCCNO 263.6, C-O in methanol, CO 384.1